Conformers of CO[C@@H]1Cc2c(ncn2CNc2ccccc2Cl)N1, calculated (isolated molecules, atoms numbered as in the SMILES, hydrogens last, ±0.4 kJ/mol):

| conformer | shape | relative energy (kJ/mol) |
| --- | --- | --- |
| 1 | C1-O2-C3-C4 67°; C8-N9-C10-N11 100°; N9-C10-N11-C12 74°; C10-N11-C12-C13 56° | 0.00 |
| 2 | C1-O2-C3-C4 -82°; C8-N9-C10-N11 91°; N9-C10-N11-C12 69°; C10-N11-C12-C13 69° | 1.07 |
| 3 | C1-O2-C3-C4 -171°; C8-N9-C10-N11 -137°; N9-C10-N11-C12 55°; C10-N11-C12-C13 23° | 2.08 |
| 4 | C1-O2-C3-C4 -82°; C8-N9-C10-N11 -142°; N9-C10-N11-C12 55°; C10-N11-C12-C13 21° | 2.58 |